Proton affinities, calculated (isolated molecules, 298.15 K, machine-learned potential, ±0.5 kcal/mol):

CCNC(=O)C(N)SC

ion formed: atom, proton affinity (kcal/mol)
CCNC(=O)C([NH3+])SC: N, 222.3
CCNC(=[OH+])C(N)SC: O, 222.3

CCNC(=O)C(N)c1ccc(OC)cc1

CCNC(=O)C([NH3+])c1ccc(OC)cc1: N, 230.5
CCNC(=[OH+])C(N)c1ccc(OC)cc1: O, 228.6
CCNC(=O)C(N)c1ccc([OH+]C)cc1: O, 190.2

CN(C)C(N)C(=O)NCC(=O)O

C[NH+](C)C(N)C(=O)NCC(=O)O: N, 234.3
CN(C)C([NH3+])C(=O)NCC(=O)O: N, 225.8
CN(C)C(N)C(=[OH+])NCC(=O)O: O, 222.6